Proton affinities (calculated, gas phase, 298.15 K, machine-learned potential, ±0.02 eV)

CC(=O)CC(Cc1ccc(C#N)cc1)N=O:

ion formed,atom,proton affinity (eV)
CC(=[OH+])CC(Cc1ccc(C#N)cc1)N=O,O,8.711
CC(=O)CC(Cc1ccc(C#[NH+])cc1)N=O,N,8.554

CC(=O)CC(Cc1ccc(N)cc1)N=O:

ion formed,atom,proton affinity (eV)
CC(=O)CC(Cc1ccc([NH3+])cc1)N=O,N,9.184
CC(=[OH+])CC(Cc1ccc(N)cc1)N=O,O,9.005

CC(=O)CCC(N=O)c1ccc(N)cc1:

ion formed,atom,proton affinity (eV)
CC(=O)CCC(N=O)c1ccc([NH3+])cc1,N,9.162
CC(=[OH+])CCC(N=O)c1ccc(N)cc1,O,8.983

CC(=O)CCCN=O:

ion formed,atom,proton affinity (eV)
CC(=[OH+])CCCN=O,O,8.749

CC(=O)NCC(N=O)c1ccc(C(F)(F)F)cc1:

ion formed,atom,proton affinity (eV)
CC(=[OH+])NCC(N=O)c1ccc(C(F)(F)F)cc1,O,9.126

CC(=O)OC(C)N=O:

ion formed,atom,proton affinity (eV)
CC(=[OH+])OC(C)N=O,O,8.381
CC(=O)[OH+]C(C)N=O,O,7.710

CC(=O)OC(CCCl)N=O:

ion formed,atom,proton affinity (eV)
CC(=[OH+])OC(CCCl)N=O,O,8.361
CC(=O)[OH+]C(CCCl)N=O,O,7.866

CC(=O)OC(C[N+](=O)[O-])N=O:

ion formed,atom,proton affinity (eV)
CC(=[OH+])OC(C[N+](=O)[O-])N=O,O,8.184
CC(=O)[OH+]C(C[N+](=O)[O-])N=O,O,7.684

CC(=O)OCC(N)N=O:

ion formed,atom,proton affinity (eV)
CC(=O)OCC([NH3+])N=O,N,9.401

CC(=O)OCCN=O:

ion formed,atom,proton affinity (eV)
CC(=[OH+])OCCN=O,O,8.546
CC(=O)[OH+]CCN=O,O,7.674

CC(C#N)N=O:

ion formed,atom,proton affinity (eV)
CC(C#[NH+])N=O,N,7.990